# Conformers (calculated, gas phase, atoms numbered as in the SMILES, hydrogens last, ±0.1 kcal/mol)

## OCC[C@@H]1CC[C@@](/N=N/[C@@H]2CCCc3ncnnc32)(NO)C1

conformer,shape,energy above the lowest (kcal/mol)
1,H23-O1-C2-C3 65°; O1-C2-C3-C4 -63°; C2-C3-C4-C5 -61°; C6-C7-N8-N9 97°; N8-N9-C10-C11 -112°,0.00
2,H23-O1-C2-C3 -62°; O1-C2-C3-C4 -177°; C2-C3-C4-C5 -65°; C6-C7-N8-N9 101°; N8-N9-C10-C11 -108°,0.26
3,H23-O1-C2-C3 65°; O1-C2-C3-C4 -66°; C2-C3-C4-C5 -69°; C6-C7-N8-N9 -3°; N8-N9-C10-C11 -115°,1.46
4,H23-O1-C2-C3 -62°; O1-C2-C3-C4 180°; C2-C3-C4-C5 -179°; C6-C7-N8-N9 112°; N8-N9-C10-C11 17°; hydrogen bond O21-H···N9 2.15 Å,1.48
5,H23-O1-C2-C3 -62°; O1-C2-C3-C4 -179°; C2-C3-C4-C5 -67°; C6-C7-N8-N9 22°; N8-N9-C10-C11 78°; hydrogen bond O21-H···N18 2.10 Å,2.10

## OCC[C@@H]1CC[C@@H](NCc2nnc[nH]2)NC1

conformer,shape,energy above the lowest (kcal/mol)
1,H17-O1-C2-C3 64°; O1-C2-C3-C4 -63°; C2-C3-C4-C5 -63°; C6-C7-N8-C9 -175°; C7-N8-C9-C10 71°; C3 on C4 equatorial; N8 on C7 equatorial,0.00
2,H17-O1-C2-C3 176°; O1-C2-C3-C4 58°; C2-C3-C4-C5 -175°; C6-C7-N8-C9 172°; C7-N8-C9-C10 -95°; C3 on C4 equatorial; N8 on C7 equatorial; hydrogen bond N14-H···N15 2.07 Å,0.14
3,H17-O1-C2-C3 179°; O1-C2-C3-C4 176°; C2-C3-C4-C5 -171°; C6-C7-N8-C9 -175°; C7-N8-C9-C10 168°; C3 on C4 equatorial; N8 on C7 equatorial,0.56
4,H17-O1-C2-C3 -64°; O1-C2-C3-C4 62°; C2-C3-C4-C5 -176°; C6-C7-N8-C9 49°; C7-N8-C9-C10 166°; C3 on C4 equatorial; N8 on C7 equatorial,1.52
5,H17-O1-C2-C3 175°; O1-C2-C3-C4 61°; C2-C3-C4-C5 45°; C6-C7-N8-C9 -179°; C7-N8-C9-C10 169°; C3 on C4 equatorial; N8 on C7 equatorial,2.23

## OCC[C@@H]1CC[C@H](NCc2nnc[nH]2)NC1

conformer,shape,energy above the lowest (kcal/mol)
1,H17-O1-C2-C3 178°; O1-C2-C3-C4 178°; C2-C3-C4-C5 -177°; C6-C7-N8-C9 146°; C7-N8-C9-C10 88°; hydrogen bond N14-H···N15 1.91 Å,0.00
2,H17-O1-C2-C3 -70°; O1-C2-C3-C4 86°; C2-C3-C4-C5 -55°; C6-C7-N8-C9 -49°; C7-N8-C9-C10 -164°; C3 on C4 axial; N8 on C7 equatorial,0.31
3,H17-O1-C2-C3 -63°; O1-C2-C3-C4 -86°; C2-C3-C4-C5 60°; C6-C7-N8-C9 -64°; C7-N8-C9-C10 78°; hydrogen bond N14-H···O1 2.03 Å,1.65
4,H17-O1-C2-C3 73°; O1-C2-C3-C4 -61°; C2-C3-C4-C5 -58°; C6-C7-N8-C9 -29°; C7-N8-C9-C10 -84°; hydrogen bond N14-H···N15 1.89 Å,2.33
5,H17-O1-C2-C3 176°; O1-C2-C3-C4 58°; C2-C3-C4-C5 179°; C6-C7-N8-C9 61°; C7-N8-C9-C10 170°,2.68

## OCC[C@@H]1CC[C@@](O)(CCc2nnc[nH]2)C1

conformer,shape,energy above the lowest (kcal/mol)
1,H17-O1-C2-C3 170°; O1-C2-C3-C4 56°; C2-C3-C4-C5 46°; C6-C7-O8-H27 -94°; C6-C7-C9-C10 -87°; hydrogen bond O8-H···O1 1.86 Å; hydrogen bond N15-H···O8 2.11 Å,0.00
2,H17-O1-C2-C3 176°; O1-C2-C3-C4 60°; C2-C3-C4-C5 179°; C6-C7-O8-H27 -162°; C6-C7-C9-C10 -161°; hydrogen bond O8-H···N12 2.15 Å,1.24
3,H17-O1-C2-C3 63°; O1-C2-C3-C4 -63°; C2-C3-C4-C5 -61°; C6-C7-O8-H27 75°; C6-C7-C9-C10 -38°; hydrogen bond O8-H···N12 1.86 Å,2.13
4,H17-O1-C2-C3 171°; O1-C2-C3-C4 56°; C2-C3-C4-C5 45°; C6-C7-O8-H27 -91°; C6-C7-C9-C10 176°; hydrogen bond O8-H···O1 1.91 Å,2.22
5,H17-O1-C2-C3 -61°; O1-C2-C3-C4 -177°; C2-C3-C4-C5 -63°; C6-C7-O8-H27 86°; C6-C7-C9-C10 -170°; hydrogen bond O8-H···N12 2.01 Å,2.47

## OCC[C@@H]1CC[C@](O)(CCc2nnc[nH]2)C1

conformer,shape,energy above the lowest (kcal/mol)
1,H17-O1-C2-C3 -177°; O1-C2-C3-C4 -58°; C2-C3-C4-C5 -61°; C6-C7-O8-H27 63°; C6-C7-C9-C10 180°; hydrogen bond N15-H···O8 1.96 Å,0.00
2,H17-O1-C2-C3 -61°; O1-C2-C3-C4 63°; C2-C3-C4-C5 180°; C6-C7-O8-H27 -72°; C6-C7-C9-C10 41°; hydrogen bond O8-H···N12 1.86 Å,0.25
3,H17-O1-C2-C3 -62°; O1-C2-C3-C4 -178°; C2-C3-C4-C5 -66°; C6-C7-O8-H27 164°; C6-C7-C9-C10 158°; hydrogen bond O8-H···N12 2.09 Å,0.43
4,H17-O1-C2-C3 176°; O1-C2-C3-C4 65°; C2-C3-C4-C5 -71°; C6-C7-O8-H27 50°; C6-C7-C9-C10 60°; hydrogen bond N15-H···O8 1.95 Å,0.98
5,H17-O1-C2-C3 60°; O1-C2-C3-C4 58°; C2-C3-C4-C5 179°; C6-C7-O8-H27 -52°; C6-C7-C9-C10 54°; hydrogen bond O8-H···N12 2.14 Å,1.16

## OCC[C@@H]1CC[C@@H]2C[C@@H](S)N[C@@]23OCC[C@H]13

conformer,shape,energy above the lowest (kcal/mol)
1,H17-O1-C2-C3 -63°; O1-C2-C3-C4 -58°; C2-C3-C4-C5 -58°; C8-C9-S10-H31 64°,0.00
2,H17-O1-C2-C3 64°; O1-C2-C3-C4 62°; C2-C3-C4-C5 -155°; C8-C9-S10-H31 64°,0.85
3,H17-O1-C2-C3 -179°; O1-C2-C3-C4 -178°; C2-C3-C4-C5 -154°; C8-C9-S10-H31 64°,1.28
4,H17-O1-C2-C3 68°; O1-C2-C3-C4 -64°; C2-C3-C4-C5 -136°; C8-C9-S10-H31 65°,2.77
5,H17-O1-C2-C3 -59°; O1-C2-C3-C4 -175°; C2-C3-C4-C5 -59°; C8-C9-S10-H31 -165°,3.38